Geometry and vibrations (computed, gas phase, Å, at the energy minimum)

CC(=O)O[C@H](COC(F)(F)F)c1ccncc1, C10H10F3NO3

Harmonic vibrations (cm^-1): 14, 22, 36, 42, 52, 56, 86, 126, 168, 190, 229, 241, 262, 327, 381, 426, 441, 453, 509, 559, 587, 614, 626, 653, 662, 678, 699, 760, 832, 848, 877, 887, 923, 972, 982, 1006, 1008, 1030, 1073, 1089, 1094, 1101, 1117, 1152, 1194, 1228, 1242, 1263, 1266, 1275, 1293, 1313, 1327, 1359, 1398, 1415, 1444, 1450, 1480, 1488, 1511, 1532, 1616, 1650, 1811, 3065, 3067, 3100, 3128, 3144, 3176, 3178, 3185, 3196, 3200
Zero-point energy: 520 kJ/mol
Entropy at 298.15 K (vibrations below 60 cm^-1 counted as 60): 545.2 J/(mol K)
Rotational constants (GHz): 0.629, 0.273, 0.218

27
CC(=O)O[C@H](COC(F)(F)F)c1ccncc1
C 0.744 0.870 -0.511
H 0.729 -0.981 1.571
C -3.543 0.401 0.091
H -3.789 -0.476 0.685
C 0.537 -3.536 1.375
F -0.109 -4.667 1.171
H -0.124 -0.897 -1.347
H 2.873 2.530 -2.540
H -4.326 0.607 -0.630
C 0.001 -0.432 -0.370
H 0.075 1.699 1.362
F 1.850 -3.772 1.270
O -1.286 -0.234 0.223
C 2.250 2.312 -1.683
N 2.211 3.248 -0.732
F 0.320 -3.149 2.637
C -2.250 0.188 -0.632
O -2.055 0.366 -1.803
H -3.436 1.245 0.770
H 1.411 3.770 1.087
O 0.107 -2.637 0.483
C 0.753 -1.361 0.550
C 1.541 1.118 -1.621
C 0.692 1.838 0.485
H 1.598 0.406 -2.433
H 1.786 -1.454 0.215
C 1.437 3.000 0.327

CC(=O)O[C@H](COc1ccccc1)C(C)C, C13H18O3

Harmonic vibrations (cm^-1): 27, 38, 45, 59, 74, 78, 93, 152, 168, 218, 223, 240, 270, 287, 308, 352, 391, 421, 425, 504, 515, 531, 575, 594, 611, 623, 662, 708, 766, 790, 802, 846, 914, 920, 930, 934, 977, 984, 988, 999, 1014, 1042, 1050, 1057, 1073, 1090, 1108, 1128, 1146, 1170, 1187, 1202, 1222, 1253, 1282, 1300, 1334, 1342, 1358, 1365, 1385, 1396, 1408, 1412, 1425, 1430, 1480, 1488, 1491, 1496, 1502, 1512, 1520, 1532, 1534, 1637, 1651, 1790, 3035, 3041, 3048, 3062, 3066, 3091, 3111, 3114, 3118, 3120, 3129, 3140, 3183, 3183, 3190, 3202, 3207, 3212
Zero-point energy: 760 kJ/mol
Entropy at 298.15 K (vibrations below 60 cm^-1 counted as 60): 547.1 J/(mol K)
Rotational constants (GHz): 0.812, 0.324, 0.266

34
CC(=O)O[C@H](COc1ccccc1)C(C)C
H 1.028 0.919 -1.830
H 3.343 -0.602 -0.955
O -1.268 -2.100 -1.292
H 2.457 -2.334 0.804
H -0.663 0.412 -1.739
C -2.459 3.275 1.850
C 1.855 -0.268 0.583
H 1.083 -4.038 -2.012
H 3.935 0.276 0.453
C -2.207 0.989 0.272
H -0.492 3.780 1.125
C -1.306 3.069 1.110
H -0.536 -4.064 -2.762
C -3.497 2.346 1.811
H 2.962 -1.292 2.133
H -0.202 -0.819 0.350
C 0.218 0.668 -1.148
C -1.178 1.926 0.321
C -0.127 -2.333 -1.603
H -2.127 0.088 -0.320
H 2.931 1.103 -0.727
O -0.004 1.831 -0.374
H -4.156 0.481 0.984
H -4.394 2.504 2.390
O 0.926 -1.610 -1.181
H 1.278 -1.804 2.007
H 0.753 -3.023 -3.408
C 2.153 -1.498 1.433
C -3.362 1.213 1.022
C 3.083 0.155 -0.215
H 1.572 0.553 1.246
H -2.548 4.163 2.459
C 0.316 -3.446 -2.505
C 0.630 -0.517 -0.285

CC(=O)O[C@H](COc1ccccc1)C(N)=O, C11H13NO4

Harmonic vibrations (cm^-1): 30, 38, 45, 55, 58, 91, 128, 136, 205, 219, 236, 246, 304, 336, 372, 419, 435, 450, 515, 518, 589, 607, 620, 623, 656, 670, 703, 757, 765, 827, 832, 878, 901, 946, 978, 985, 996, 1014, 1038, 1045, 1075, 1084, 1103, 1107, 1125, 1168, 1171, 1196, 1261, 1280, 1290, 1301, 1330, 1360, 1368, 1413, 1416, 1451, 1480, 1487, 1492, 1507, 1535, 1626, 1638, 1653, 1767, 1782, 3047, 3068, 3088, 3105, 3144, 3184, 3185, 3191, 3204, 3212, 3220, 3565, 3718
Zero-point energy: 608 kJ/mol
Entropy at 298.15 K (vibrations below 60 cm^-1 counted as 60): 532.8 J/(mol K)
Rotational constants (GHz): 0.972, 0.262, 0.218

29
CC(=O)O[C@H](COc1ccccc1)C(N)=O
O 1.321 1.438 -3.232
C -1.358 -1.264 2.164
C -2.096 -1.343 3.345
O -0.778 0.066 0.209
H 1.835 3.234 -0.829
C -1.449 -0.118 1.381
C 1.731 1.547 -2.101
H -2.022 -2.235 3.950
C 1.562 -1.644 -2.098
H -0.453 -1.898 -0.379
C 0.093 -0.971 -0.199
C 0.729 -0.516 -1.484
N 2.054 -1.368 -3.323
C -2.998 0.845 2.951
H -0.031 -0.182 -2.190
H -3.633 1.667 3.250
O 1.746 -2.692 -1.508
H -2.325 1.816 1.148
C -2.272 0.938 1.776
H 2.630 -2.057 -3.772
H 2.713 3.407 -2.366
H -3.482 -0.370 4.662
H 0.862 -1.160 0.551
H 1.853 -0.489 -3.768
H -0.727 -2.091 1.874
O 1.573 0.604 -1.159
C 2.468 2.730 -1.557
C -2.915 -0.298 3.745
H 3.368 2.403 -1.043

CC(=O)O[C@H](CP(C)C)C(F)F, C7H13F2O2P

Harmonic vibrations (cm^-1): 50, 62, 65, 67, 93, 97, 111, 184, 194, 198, 221, 227, 280, 295, 324, 346, 424, 496, 534, 596, 604, 656, 686, 730, 751, 800, 835, 884, 905, 948, 970, 1000, 1045, 1070, 1106, 1117, 1128, 1170, 1219, 1248, 1274, 1317, 1330, 1335, 1376, 1391, 1411, 1441, 1460, 1470, 1471, 1477, 1481, 1488, 1488, 1807, 3023, 3025, 3026, 3065, 3083, 3094, 3110, 3112, 3113, 3126, 3135, 3144, 3183
Zero-point energy: 520 kJ/mol
Entropy at 298.15 K (vibrations below 60 cm^-1 counted as 60): 514.7 J/(mol K)
Rotational constants (GHz): 0.873, 0.615, 0.427

25
CC(=O)O[C@H](CP(C)C)C(F)F
H 2.898 0.924 -0.979
F 1.910 2.381 -1.901
H -0.134 0.974 -1.362
H 0.715 -1.372 -1.376
H -2.299 -0.217 -0.810
H -1.780 -1.765 -1.529
F 2.049 0.349 -2.690
P -0.691 -1.316 0.630
H -1.158 -3.648 1.101
O 0.789 1.454 0.425
H -0.124 1.940 2.915
O -1.395 1.966 0.198
H -0.236 -3.503 -0.408
C 0.738 0.681 -0.777
C -0.372 2.028 0.825
C -0.192 2.707 2.145
C 0.726 -0.800 -0.446
C 1.980 1.077 -1.546
H 1.644 -1.051 0.093
H -1.047 3.344 2.343
H 0.572 -3.324 1.164
C -0.343 -3.120 0.608
H -2.930 -1.735 -0.177
H 0.730 3.281 2.156
C -2.048 -1.256 -0.601

CC(=O)O[C@H](CP(C)C)P(C)C, C8H18O2P2

Harmonic vibrations (cm^-1): 44, 47, 57, 62, 84, 89, 98, 162, 179, 186, 195, 208, 211, 222, 241, 269, 279, 283, 300, 332, 445, 479, 598, 629, 678, 690, 723, 729, 735, 786, 808, 827, 837, 873, 887, 895, 936, 962, 967, 970, 996, 1039, 1069, 1085, 1178, 1232, 1269, 1301, 1315, 1316, 1330, 1332, 1370, 1408, 1448, 1466, 1468, 1469, 1470, 1476, 1477, 1480, 1484, 1487, 1488, 1792, 3017, 3020, 3023, 3025, 3029, 3064, 3066, 3082, 3109, 3110, 3113, 3117, 3126, 3130, 3132, 3133, 3142, 3181
Zero-point energy: 657 kJ/mol
Entropy at 298.15 K (vibrations below 60 cm^-1 counted as 60): 557.9 J/(mol K)
Rotational constants (GHz): 0.797, 0.533, 0.381

30
CC(=O)O[C@H](CP(C)C)P(C)C
C 1.101 0.103 0.598
H -0.438 0.203 -0.921
H -3.396 -0.533 2.127
C 3.005 -1.826 1.186
H 2.108 -1.514 -1.570
O -1.941 -1.395 -0.574
H 1.682 -3.189 -1.169
O -1.281 0.123 0.962
C -2.030 -0.912 0.526
H -2.179 3.613 -1.049
P 1.231 -1.742 0.717
H 3.135 -1.452 2.201
H -2.376 -1.955 2.322
H 0.589 3.809 -1.671
H 0.402 -2.036 -1.542
C -0.240 0.591 0.080
H -2.030 1.963 -1.690
C -1.997 2.571 -0.785
C 0.726 2.773 -1.361
H -2.790 2.252 -0.111
H 1.268 0.511 1.598
H 1.897 0.477 -0.053
H -3.728 -2.010 1.173
C 1.375 -2.149 -1.066
H 0.505 2.122 -2.208
H 3.333 -2.865 1.169
H 1.769 2.650 -1.074
P -0.378 2.444 0.073
C -2.959 -1.379 1.604
H 3.635 -1.246 0.509

CC(=O)O[C@H](CS(C)(=O)=O)Oc1ccccc1, C11H14O5S

Harmonic vibrations (cm^-1): 30, 51, 65, 76, 89, 97, 115, 133, 187, 208, 213, 228, 252, 269, 295, 333, 356, 420, 446, 466, 492, 509, 523, 576, 592, 617, 632, 648, 705, 722, 766, 788, 843, 849, 869, 914, 962, 968, 984, 985, 1001, 1013, 1016, 1046, 1047, 1073, 1106, 1118, 1127, 1171, 1178, 1202, 1219, 1246, 1284, 1291, 1329, 1358, 1365, 1380, 1382, 1413, 1435, 1447, 1462, 1476, 1478, 1486, 1494, 1535, 1641, 1652, 1796, 3056, 3067, 3078, 3097, 3146, 3147, 3164, 3172, 3185, 3187, 3194, 3206, 3212, 3216
Zero-point energy: 638 kJ/mol
Entropy at 298.15 K (vibrations below 60 cm^-1 counted as 60): 550.1 J/(mol K)
Rotational constants (GHz): 0.846, 0.245, 0.215

31
CC(=O)O[C@H](CS(C)(=O)=O)Oc1ccccc1
H -0.605 0.351 -4.024
C -0.033 -0.263 -3.337
C -0.901 -1.202 1.372
C -1.146 -2.241 2.265
C -3.517 -1.901 1.997
H -2.637 -3.393 3.271
S 2.971 1.548 -0.632
C -1.951 -0.511 0.780
H 1.037 2.896 -0.612
H 0.155 0.949 0.366
O 2.727 1.185 -1.998
C -0.041 0.363 -1.983
O 0.539 -0.462 -1.076
H -0.441 -1.270 -3.286
H 1.002 -0.330 -3.667
H -1.783 0.291 0.077
C -2.452 -2.586 2.575
C 2.238 0.317 0.430
H -0.305 -2.760 2.702
H 2.554 3.797 -0.879
C 0.759 0.053 0.230
O -0.490 1.445 -1.702
O 4.315 1.720 -0.168
H -4.535 -2.171 2.238
C -3.260 -0.871 1.105
H -4.077 -0.333 0.647
O 0.432 -0.932 1.153
H 2.805 -0.591 0.222
H 2.146 3.255 0.769
C 2.067 3.023 -0.290
H 2.427 0.628 1.455